Relaxed molecules: calculated positions (Å); atoms in no particular order

atom x y z
H1 -0.823 0.627 1.266
C2 -0.622 0.001 0.405
C3 2.372 1.141 1.553
H4 -2.139 2.010 -1.535
H5 -2.519 1.734 0.151
H6 1.419 -2.503 -0.590
H7 1.950 1.616 2.434
C8 -3.753 0.731 -1.207
H9 2.488 2.957 0.490
C10 -0.109 -1.597 -1.794
C11 -4.834 0.305 -1.530
H12 1.434 -2.156 1.904
C13 -2.439 1.242 -0.819
C14 2.658 1.890 0.490
C15 2.559 -0.341 1.622
C16 1.224 -1.100 1.725
H17 3.166 -0.592 2.495
C18 0.639 -1.753 -0.633
C19 0.389 -0.957 0.483
C20 -1.114 -0.640 -1.856
H21 -5.786 -0.069 -1.809
H22 0.088 -2.225 -2.652
H23 3.099 -0.683 0.737
H24 -1.705 -0.527 -2.756
H25 3.066 1.450 -0.410
H26 0.666 -0.733 2.588
C27 -1.374 0.170 -0.753

Bonds of each atom but hydrogen, with their lengths:
C2: H1 1.083, C19 1.395, C27 1.391
C3: H7 1.086, C14 1.331, C15 1.495
C8: C11 1.206, C13 1.462
C10: C18 1.390, C20 1.389, H22 1.081
C11: C8 1.206, H21 1.060
C13: H4 1.092, H5 1.091, C8 1.462, C27 1.513
C14: C3 1.331, H9 1.080, H25 1.082
C15: C3 1.495, C16 1.539, H17 1.093, H23 1.092
C16: H12 1.091, C15 1.539, C19 1.503, H26 1.091
C18: H6 1.083, C10 1.390, C19 1.393
C19: C2 1.395, C16 1.503, C18 1.393
C20: C10 1.389, H24 1.083, C27 1.393
C27: C2 1.391, C13 1.513, C20 1.393

Double bond: C3=C14
Triple bond: C8#C11
Aromatic bonds: C2:C19, C2:C27, C10:C18, C10:C20, C18:C19, C20:C27

SMILES: C#CCc1cccc(CCC=C)c1

Atoms in the order of the SMILES: C11, C8, C13, C27, C20, C10, C18, C19, C16, C15, C3, C14, C2

---

atom x y z
C1 0.914 1.368 1.336
H2 -4.458 -4.143 -1.645
C3 -1.714 -1.390 -0.844
H4 4.247 4.839 0.670
C5 5.150 2.552 2.996
C6 3.122 1.901 1.895
H7 5.919 2.356 3.731
H8 6.012 4.412 2.352
C9 4.111 1.647 2.839
H10 1.470 -1.093 0.452
H11 -5.021 -1.980 -3.787
C12 5.202 3.709 2.224
H13 -3.649 -3.088 -3.855
H14 -2.173 -0.448 -0.570
H15 -4.717 -3.113 -0.236
H16 -0.883 0.948 0.426
C17 -0.340 -1.630 -0.452
H18 -5.805 -3.005 -1.626
O19 2.143 0.948 1.761
C20 4.209 3.950 1.283
H21 -4.192 -1.099 -1.600
H22 0.634 2.370 1.639
C23 -3.868 -2.083 -1.952
C24 0.462 -0.775 0.217
C25 -4.767 -3.147 -1.323
H26 0.069 -2.595 -0.730
C27 -3.986 -2.122 -3.475
H28 4.047 0.747 3.432
C29 0.099 0.557 0.651
H30 -1.992 -3.231 -1.806
H31 2.410 3.218 0.354
C32 -2.447 -2.282 -1.528
H33 -3.376 -1.348 -3.937
C34 3.164 3.046 1.108

Bonds of each atom but hydrogen, with their lengths:
C1: O19 1.367, H22 1.084, C29 1.338
C3: H14 1.083, C17 1.449, C32 1.342
C5: H7 1.082, C9 1.387, C12 1.392
C6: C9 1.391, O19 1.373, C34 1.390
C9: C5 1.387, C6 1.391, H28 1.080
C12: C5 1.392, H8 1.080, C20 1.389
C17: C3 1.449, C24 1.350, H26 1.084
O19: C1 1.367, C6 1.373
C20: H4 1.081, C12 1.389, C34 1.393
C23: H21 1.094, C25 1.528, C27 1.528, C32 1.496
C24: H10 1.083, C17 1.350, C29 1.447
C25: H2 1.091, H15 1.089, H18 1.091, C23 1.528
C27: H11 1.090, H13 1.091, C23 1.528, H33 1.088
C29: C1 1.338, H16 1.081, C24 1.447
C32: C3 1.342, C23 1.496, H30 1.089
C34: C6 1.390, C20 1.393, H31 1.080

Double bonds: C1=C29, C3=C32, C17=C24
Aromatic bonds: C5:C9, C5:C12, C6:C9, C6:C34, C12:C20, C20:C34

SMILES: CC(C)/C=C/C=C\C=C/Oc1ccccc1

Atoms in the order of the SMILES: C25, C23, C27, C32, C3, C17, C24, C29, C1, O19, C6, C9, C5, C12, C20, C34

---

atom x y z
N1 -0.868 -2.139 -1.965
H2 -1.219 -2.061 0.048
C3 1.646 1.194 0.930
C4 -0.816 0.646 0.457
H5 1.460 2.210 1.282
C6 -0.991 -1.486 -0.831
N7 -0.754 -2.631 -2.969
H8 2.530 0.793 1.413
O9 -0.402 0.520 -1.904
C10 0.450 0.342 1.245
O11 0.475 -0.564 2.049
C12 -0.722 -0.066 -0.884
H13 -1.667 0.282 1.027
H14 1.785 1.251 -0.150
H15 -0.907 1.709 0.253

Bonds of each atom but hydrogen, with their lengths:
N1: C6 1.314, N7 1.124
C3: H5 1.091, H8 1.084, C10 1.502, H14 1.090
C4: C10 1.522, C12 1.521, H13 1.087, H15 1.086
C6: N1 1.314, H2 1.075, C12 1.446
N7: N1 1.124
O9: C12 1.219
C10: C3 1.502, C4 1.522, O11 1.212
O11: C10 1.212
C12: C4 1.521, C6 1.446, O9 1.219

Double bonds: N1=C6, N1=N7, O9=C12, C10=O11

SMILES: CC(=O)CC(=O)C=[N+]=[N-]

Atoms in the order of the SMILES: C3, C10, O11, C4, C12, O9, C6, N1, N7

---

atom x y z
H1 1.258 -2.923 1.024
H2 0.473 1.479 -1.361
H3 -0.258 -1.990 0.956
C4 0.734 -2.050 1.400
C5 -0.520 1.620 2.981
H6 -0.964 -1.185 -1.748
H7 -1.282 1.279 -1.462
H8 0.644 -2.105 2.482
H9 -0.149 0.310 -5.624
P10 0.930 0.578 1.098
C11 -0.152 0.078 -4.587
C12 -0.158 -0.489 -1.984
H13 -1.458 1.698 2.434
C14 -0.354 0.789 -1.174
O15 1.520 -0.910 1.032
O16 -0.448 0.486 0.214
C17 -0.149 -0.204 -3.415
H18 0.780 -0.961 -1.691
O19 0.214 0.479 2.548
H20 0.057 2.535 2.839
H21 -0.722 1.486 4.039

Bonds of each atom but hydrogen, with their lengths:
C4: H1 1.085, H3 1.088, H8 1.087, O15 1.433
C5: H13 1.089, O19 1.424, H20 1.091, H21 1.085
P10: O15 1.602, O16 1.640, O19 1.620
C11: H9 1.063, C17 1.205
C12: H6 1.091, C14 1.526, C17 1.459, H18 1.090
C14: H2 1.093, H7 1.088, C12 1.526, O16 1.424
O15: C4 1.433, P10 1.602
O16: P10 1.640, C14 1.424
C17: C11 1.205, C12 1.459
O19: C5 1.424, P10 1.620

Triple bond: C11#C17

SMILES: C#CCCOP(OC)OC

Atoms in the order of the SMILES: C11, C17, C12, C14, O16, P10, O19, C5, O15, C4